Calculated bond lengths and angles of COC/C=N/CC#N (isolated molecules, atoms numbered as in the SMILES, hydrogens last):

bond: length (Å)
C1-O2: 1.411
O2-C3: 1.407
C3-C4: 1.493
C4=N5: 1.267
N5-C6: 1.455
C6-C7: 1.467
C7#N8: 1.155
C1-H9: 1.094
C1-H10: 1.093
C1-H11: 1.085
C3-H12: 1.099
C3-H13: 1.093
C4-H14: 1.095
C6-H15: 1.095
C6-H16: 1.089

angle: value (degrees)
C1-O2-C3: 111.3
O2-C3-C4: 107.7
C3-C4-N5: 120.9
C4-N5-C6: 116.0
N5-C6-C7: 110.2
C6-C7-N8: 179.1